Calculated reaction thermochemistry (gas phase, 298.15 K, ±0.02 to 0.05 eV)

{"reaction": "O=[N+]([O-])c1c[nH]cc1NO + O -> ONc1cc[nH]c1 + O[N+](=O)[O-]", "type": "reverse of the nitration of the aromatic ring with nitric acid", "reaction_enthalpy_ev": 1.415}
{"reaction": "ONc1cc[nH]c1Cl + Cl -> ONc1cc[nH]c1 + ClCl", "type": "reverse of the chlorination of the aromatic ring", "reaction_enthalpy_ev": 1.149}
{"reaction": "ONc1c[nH]cc1Cl + Cl -> ONc1cc[nH]c1 + ClCl", "type": "reverse of the chlorination of the aromatic ring", "reaction_enthalpy_ev": 1.187}
{"reaction": "O=[N+]([O-])c1cc(NO)c[nH]1 + O -> ONc1cc[nH]c1 + O[N+](=O)[O-]", "type": "reverse of the nitration of the aromatic ring with nitric acid", "reaction_enthalpy_ev": 1.362}
{"reaction": "O=[N+]([O-])c1nc2c(c3c1OCN3)CCCC2Cc1ccc(NO)[nH]1 + O -> ONc1ccc(CC2CCCc3c2ncc2c3NCO2)[nH]1 + O[N+](=O)[O-]", "type": "reverse of the nitration of the aromatic ring with nitric acid", "reaction_enthalpy_ev": 1.136}
{"reaction": "ONc1ccc(CC2CCCc3c2ncc2c3NC(Cl)O2)[nH]1 + Cl -> ONc1ccc(CC2CCCc3c2ncc2c3NCO2)[nH]1 + ClCl", "type": "reverse of the chlorination of a saturated carbon", "reaction_enthalpy_ev": 1.566}
{"reaction": "ONc1ccc(CC2c3ncc4c(c3CCC2Cl)NCO4)[nH]1 + Cl -> ONc1ccc(CC2CCCc3c2ncc2c3NCO2)[nH]1 + ClCl", "type": "reverse of the chlorination of a saturated carbon", "reaction_enthalpy_ev": 1.254}
{"reaction": "ONc1ccc(CCc2nc(Cl)nc3nc[nH]c23)cc1F + Cl -> ONc1ccc(CCc2ncnc3nc[nH]c23)cc1F + ClCl", "type": "reverse of the chlorination of the aromatic ring", "reaction_enthalpy_ev": 1.293}
{"reaction": "ONc1ccc(CCc2ncnc3nc[nH]c23)c(Cl)c1F + Cl -> ONc1ccc(CCc2ncnc3nc[nH]c23)cc1F + ClCl", "type": "reverse of the chlorination of the aromatic ring", "reaction_enthalpy_ev": 1.170}
{"reaction": "CCc1ccc(NO)c(F)c1 + Cc1ncnc2nc[nH]c12 -> ONc1ccc(CCc2ncnc3nc[nH]c23)cc1F + C", "type": "reverse of the exchange of groups with methane", "reaction_enthalpy_ev": -0.309}
{"reaction": "ONc1ccc(CC(Cl)c2ncnc3nc[nH]c23)cc1F + Cl -> ONc1ccc(CCc2ncnc3nc[nH]c23)cc1F + ClCl", "type": "reverse of the chlorination of a saturated carbon", "reaction_enthalpy_ev": 1.277}
{"reaction": "ONc1ccc(O)c(CC2CCCCSC2)c1Cl + Cl -> ONc1ccc(O)c(CC2CCCCSC2)c1 + ClCl", "type": "reverse of the chlorination of the aromatic ring", "reaction_enthalpy_ev": 1.422}
{"reaction": "ONc1ccc(O)c(CC2CCC(Cl)CSC2)c1 + Cl -> ONc1ccc(O)c(CC2CCCCSC2)c1 + ClCl", "type": "reverse of the chlorination of a saturated carbon", "reaction_enthalpy_ev": 1.474}
{"reaction": "CC1CCCCSC1 + Cc1cc(NO)ccc1O -> ONc1ccc(O)c(CC2CCCCSC2)c1 + C", "type": "reverse of the exchange of groups with methane", "reaction_enthalpy_ev": -0.056}
{"reaction": "O=[N+]([O-])c1c(NO)ccc(O)c1CC1CCCCSC1 + O -> ONc1ccc(O)c(CC2CCCCSC2)c1 + O[N+](=O)[O-]", "type": "reverse of the nitration of the aromatic ring with nitric acid", "reaction_enthalpy_ev": 1.221}